Calculated positions (Å), a relaxed molecule. Atoms in the order of the SMILES, hydrogens last

# CC(C)C/C=C/COP(=O)(O)O

C1: at (1.608, -1.054, -0.709)
C2: at (1.524, -1.592, 0.715)
C3: at (0.659, -2.847, 0.758)
C4: at (1.027, -0.519, 1.696)
C5: at (-0.288, 0.077, 1.308)
C6: at (-0.513, 1.382, 1.144)
C7: at (-1.842, 1.911, 0.718)
O8: at (-1.768, 2.554, -0.577)
P9: at (-1.392, 1.667, -1.817)
O10: at (-1.824, 0.274, -1.762)
O11: at (-1.985, 2.593, -2.941)
O12: at (0.170, 1.823, -2.050)
H13: at (2.187, -0.126, -0.742)
H14: at (0.604, -0.875, -1.102)
H15: at (2.095, -1.771, -1.370)
H16: at (2.532, -1.867, 1.038)
H17: at (-0.352, -2.641, 0.405)
H18: at (1.075, -3.624, 0.117)
H19: at (0.592, -3.245, 1.771)
H20: at (0.940, -0.974, 2.687)
H21: at (1.770, 0.278, 1.774)
H22: at (-1.112, -0.606, 1.127)
H23: at (0.284, 2.104, 1.290)
H24: at (-2.201, 2.694, 1.380)
H25: at (-2.575, 1.107, 0.667)
H26: at (-1.853, 2.227, -3.819)
H27: at (0.639, 1.053, -1.712)

Double bonds: C5=C6, P9=O10

Angles: C1–C2–C3 110°, C1–C2–C4 112°, C3–C2–C4 112°, C2–C4–C5 113°, C4–C5–C6 125°, C5–C6–C7 122°, C6–C7–O8 112°, C7–O8–P9 118°, O8–P9–O10 116°, O8–P9–O11 98°, O8–P9–O12 107°, O10–P9–O11 119°, O10–P9–O12 113°, O11–P9–O12 102°

C5=C6 E: C4 and C7 on opposite sides